# Geometry, computed (isolated molecules, Å, at the energy minimum)

47
C18H25NO2S
C 0.9001 0.7586 -4.2426
C 0.3855 -1.9838 -4.7629
C 0.5559 0.3212 -5.5107
H -1.4969 1.9139 4.7750
H -0.0737 0.9697 3.0284
C -0.7472 -0.5202 0.8122
H -2.9455 1.5461 3.8442
H 3.4747 3.0754 1.6945
C -3.0264 -0.0750 1.4931
H 0.1877 -3.0265 -4.9714
H 1.3851 0.7952 -1.3894
C 0.7262 -1.5690 -3.4687
C -3.0187 -1.5861 1.7366
C 0.9849 -0.2006 -3.2341
C 1.2371 -1.2961 -1.2883
C -1.6000 0.4628 1.6283
H -3.1508 -1.8203 2.7886
C 2.5626 2.7447 1.2004
H 2.5972 -1.3024 0.3536
N 1.3163 -0.0639 -1.9067
C 0.8883 -2.2418 -2.2129
H 1.1005 1.8028 -4.0457
C 0.3040 -1.0375 -5.7690
C 2.3490 1.2698 1.4363
C 0.7532 -0.4564 1.0477
H -3.3696 0.1193 0.4761
C -1.1279 0.6738 3.0717
H 0.4835 1.0366 -6.3175
H 0.9698 -0.6896 2.0969
H 2.2611 1.0551 2.5068
C -1.8862 1.7849 3.7668
H 0.0432 -1.3434 -6.7724
H -0.9531 -1.2471 3.3939
O -1.2605 -0.4808 3.8934
H -1.5274 1.4392 1.1439
H -3.7817 -2.0952 1.1536
H 2.6544 2.9548 0.1359
O 1.1456 0.8906 0.7837
H -1.7740 2.7237 3.2254
H -0.9309 -0.3434 -0.2498
H 3.1933 0.6913 1.0488
S -1.3755 -2.1914 1.2141
H 1.7247 3.3162 1.5949
H 1.2877 -2.4590 0.4710
H 0.7651 -3.2927 -2.0136
H -3.7201 0.4168 2.1733
C 1.5291 -1.4403 0.1665

Structure: CCO[C@H](Cc1cc2ccccc2[nH]1)[C@H]1SCC[C@H]1[C@@H](C)O

26
C9H9N5O2S
N 3.8409 -0.3034 1.0524
C -0.1467 0.9649 -0.6890
C -0.1993 1.1350 0.6880
H 4.0816 -0.2924 2.0284
C -1.0426 0.1213 -1.3461
H -0.9973 0.0238 -2.4214
N 3.8222 -0.9029 -0.9507
H -2.9989 -0.9247 2.6663
C -1.9951 -0.5606 -0.6106
C -2.0684 -0.4130 0.7814
C -3.0643 -1.1144 1.6013
C -4.0171 -1.9388 1.1564
N 4.3423 -1.1817 0.2188
C 3.0175 0.1655 -0.7440
H -1.2142 0.5685 2.4852
H -4.7038 -2.4053 1.8461
H -4.1421 -2.1702 0.1083
N 2.9985 0.5754 0.5144
O 0.6062 1.9729 -2.9572
H -2.6913 -1.2071 -1.1247
H 2.2956 0.1969 -2.6384
O 1.5481 2.9005 -0.8418
H 0.5004 1.8002 1.1709
N 2.3165 0.7334 -1.7850
S 1.0726 1.8143 -1.6211
C -1.1613 0.4418 1.4121

Structure: C=Cc1ccc(S(=O)(=O)Nc2nn[nH]n2)cc1